# Bonds broken and formed, calculated (isolated molecules, 298.15 K, bond dissociation enthalpies in kcal/mol, machine-learned potential, ±0.5 kcal/mol)

C=C(N)C1CCCCN1 + chlorine (ClCl) -> ClC1CCCCN1 + C=C(N)Cl; broken C-C in C=C(N)C1CCCCN1 92.4, Cl-Cl in chlorine (ClCl) 57.8; formed C-Cl in ClC1CCCCN1 83.7, C-Cl in C=C(N)Cl 92.0; ΔH 150.2 - 175.7 = -25.5 kcal/mol